Bond dissociation enthalpy by substituent, computed (gas phase, 298.15 K, from a machine-learned potential, ±0.02 eV)

substituent: molecule, product, bond dissociation enthalpy (eV)
- dimethylamino: CC(C)c1nc(N(C)C)c[nH]1, CC(C)C1=NC(N(C)C)=C[N]1 + [H], 3.404
- amino: CC(C)c1nc(N)c[nH]1, CC(C)C1=NC(N)=C[N]1 + [H], 3.486
- phenyl: CC(C)c1nc(-c2ccccc2)c[nH]1, CC(C)C1=NC(c2ccccc2)=C[N]1 + [H], 3.823
- methoxycarbonyl: COC(=O)c1c[nH]c(C(C)C)n1, COC(=O)C1=C[N]C(C(C)C)=N1 + [H], 4.144
- cyano: CC(C)c1nc(C#N)c[nH]1, CC(C)C1=NC(C#N)=C[N]1 + [H], 4.152

- 4-(trifluoromethyl)phenyl: OCC(O)Cc1ccc(C(F)(F)F)cc1, O[CH]CO + [CH2]c1ccc(C(F)(F)F)cc1, 3.252
- hydroxy: OCC(O)CO, [CH2]O + O[CH]CO, 3.684
- cyclobutyl: OCC(O)CC1CCC1, O[CH]CO + [CH2]C1CCC1, 3.691
- isopropyl: CC(C)CC(O)CO, [CH2]C(C)C + O[CH]CO, 3.729
- difluoromethyl: OCC(O)CC(F)F, O[CH]CO + [CH2]C(F)F, 3.859

- phenyl: OC(O)(Cc1ccccc1)c1ccncc1, [O]C(O)(Cc1ccccc1)c1ccncc1 + [H], 4.670
- benzyl: OC(O)(CCc1ccccc1)c1ccncc1, [O]C(O)(CCc1ccccc1)c1ccncc1 + [H], 4.671
- 2-hydroxyethyl: OCCCC(O)(O)c1ccncc1, [O]C(O)(CCCO)c1ccncc1 + [H], 4.703
- carboxymethyl: O=C(O)CCC(O)(O)c1ccncc1, [O]C(O)(CCC(=O)O)c1ccncc1 + [H], 4.749
- chloro: OC(O)(CCl)c1ccncc1, [O]C(O)(CCl)c1ccncc1 + [H], 4.758